# Calculated bonds broken and formed (isolated molecules, 298.15 K, bond dissociation enthalpies in kJ/mol, machine-learned potential, ±2 kJ/mol)

CC(=O)ON=CN(C)C + ammonia (N) → CN(C)N + C=NOC(C)=O
Broken: N-C in CC(=O)ON=CN(C)C 397.9, N-H in ammonia (N) 448.6
Formed: N-N in CN(C)N 260.9, C-H in C=NOC(C)=O 438.2
ΔH = 846.5 - 699.1 = 147.4 kJ/mol

OCCC(O)CBr + methane (C) → CC(Br)C(O)CCO + hydrogen ([H][H])
Broken: C-H in OCCC(O)CBr 420.9, C-H in methane (C) 438.0
Formed: C-C in CC(Br)C(O)CCO 381.2, H-H in hydrogen ([H][H]) 435.4
ΔH = 858.9 - 816.6 = 42.3 kJ/mol

O=C(OCCl)C(O)F + methane (C) → CC(O)F + O=COCCl
Broken: C-C in O=C(OCCl)C(O)F 377.3, C-H in methane (C) 438.0
Formed: C-C in CC(O)F 389.8, C-H in O=COCCl 410.2
ΔH = 815.3 - 800.0 = 15.3 kJ/mol

CC(=O)CC=CB(O)O + ammonia (N) → CC(=O)CN + C=CB(O)O
Broken: C-C in CC(=O)CC=CB(O)O 398.0, N-H in ammonia (N) 448.6
Formed: C-N in CC(=O)CN 337.7, C-H in C=CB(O)O 451.8
ΔH = 846.6 - 789.5 = 57.1 kJ/mol